## Proton affinities (calculated, gas phase, 298.15 K, machine-learned potential, ±0.5 kcal/mol)

### O=Cc1ccnc(O)c1

| ion formed | atom | proton affinity (kcal/mol) |
| --- | --- | --- |
| O=Cc1cc[nH+]c(O)c1 | N | 212.8 |
| Oc1cc(C=[OH+])ccn1 | O | 188.9 |
| O=Cc1ccnc([OH2+])c1 | O | 171.6 |

### OB(O)c1ccnc(O)c1

| ion formed | atom | proton affinity (kcal/mol) |
| --- | --- | --- |
| OB(O)c1cc[nH+]c(O)c1 | N | 222.9 |
| OB(O)c1ccnc([OH2+])c1 | O | 180.0 |
| OB([OH2+])c1ccnc(O)c1 | O | 177.8 |

### OCCc1ccnc(O)c1

| ion formed | atom | proton affinity (kcal/mol) |
| --- | --- | --- |
| OCCc1cc[nH+]c(O)c1 | N | 224.6 |
| Oc1cc(CC[OH2+])ccn1 | O | 189.9 |
| OCCc1ccnc([OH2+])c1 | O | 181.3 |

### Oc1cc(-c2ccc(Cl)cc2)ccn1

| ion formed | atom | proton affinity (kcal/mol) |
| --- | --- | --- |
| Oc1cc(-c2ccc(Cl)cc2)cc[nH+]1 | N | 222.0 |
| [OH2+]c1cc(-c2ccc(Cl)cc2)ccn1 | O | 177.7 |

### Oc1cc(-c2ccco2)ccn1

| ion formed | atom | proton affinity (kcal/mol) |
| --- | --- | --- |
| Oc1cc(-c2ccco2)cc[nH+]1 | N | 225.4 |
| [OH2+]c1cc(-c2ccco2)ccn1 | O | 180.4 |

### Oc1cc(-c2ccncc2)ccn1

| ion formed | atom | proton affinity (kcal/mol) |
| --- | --- | --- |
| Oc1cc(-c2cc[nH+]cc2)ccn1 | N | 223.7 |
| Oc1cc(-c2ccncc2)cc[nH+]1 | N | 218.6 |
| [OH2+]c1cc(-c2ccncc2)ccn1 | O | 175.2 |

### Oc1cc(Br)ccn1

| ion formed | atom | proton affinity (kcal/mol) |
| --- | --- | --- |
| Oc1cc(Br)cc[nH+]1 | N | 215.3 |
| [OH2+]c1cc(Br)ccn1 | O | 172.2 |

### Oc1cc(C2CCC2)ccn1

| ion formed | atom | proton affinity (kcal/mol) |
| --- | --- | --- |
| Oc1cc(C2CCC2)cc[nH+]1 | N | 224.6 |
| [OH2+]c1cc(C2CCC2)ccn1 | O | 180.5 |

### Oc1cc(C2CO2)ccn1

| ion formed | atom | proton affinity (kcal/mol) |
| --- | --- | --- |
| Oc1cc(C2CO2)cc[nH+]1 | N | 220.7 |
| Oc1cc(C2C[OH+]2)ccn1 | O | 188.2 |
| [OH2+]c1cc(C2CO2)ccn1 | O | 177.4 |

### Oc1cc(CF)ccn1

| ion formed | atom | proton affinity (kcal/mol) |
| --- | --- | --- |
| Oc1cc(CF)cc[nH+]1 | N | 218.9 |
| [OH2+]c1cc(CF)ccn1 | O | 176.0 |

### Oc1cc(OC(F)(F)F)ccn1

| ion formed | atom | proton affinity (kcal/mol) |
| --- | --- | --- |
| Oc1cc(OC(F)(F)F)cc[nH+]1 | N | 215.1 |
| [OH2+]c1cc(OC(F)(F)F)ccn1 | O | 171.2 |
| Oc1cc([OH+]C(F)(F)F)ccn1 | O | 157.7 |

### Oc1cc(Oc2ccccc2)ccn1

| ion formed | atom | proton affinity (kcal/mol) |
| --- | --- | --- |
| Oc1cc(Oc2ccccc2)cc[nH+]1 | N | 226.3 |
| Oc1cc([OH+]c2ccccc2)ccn1 | O | 180.3 |
| [OH2+]c1cc(Oc2ccccc2)ccn1 | O | 180.1 |